Conformers, calculated (isolated molecules, atoms numbered as in the SMILES, hydrogens last, machine-learned potential, ±0.1 kcal/mol)

**NCCNCCO**

conformer	shape	energy above the lowest (kcal/mol)
1	H8-N1-C2-C3 -168°; N1-C2-C3-N4 58°; C2-C3-N4-C5 68°; C3-N4-C5-C6 165°; N4-C5-C6-O7 -55°; hydrogen bond O7-H···N4 2.20 Å	0.00
2	H8-N1-C2-C3 85°; N1-C2-C3-N4 -56°; C2-C3-N4-C5 -176°; C3-N4-C5-C6 172°; N4-C5-C6-O7 -57°; hydrogen bond O7-H···N4 2.24 Å	0.31
3	H8-N1-C2-C3 172°; N1-C2-C3-N4 178°; C2-C3-N4-C5 179°; C3-N4-C5-C6 81°; N4-C5-C6-O7 52°; hydrogen bond O7-H···N4 2.18 Å	1.38
4	H8-N1-C2-C3 -60°; N1-C2-C3-N4 -59°; C2-C3-N4-C5 -70°; C3-N4-C5-C6 104°; N4-C5-C6-O7 52°; hydrogen bond O7-H···N4 2.18 Å	1.83
5	H8-N1-C2-C3 58°; N1-C2-C3-N4 179°; C2-C3-N4-C5 -82°; C3-N4-C5-C6 169°; N4-C5-C6-O7 -57°; hydrogen bond O7-H···N4 2.25 Å	1.95

**NCCNCCc1ccccc1**

conformer	shape	energy above the lowest (kcal/mol)
1	H13-N1-C2-C3 -170°; N1-C2-C3-N4 62°; C2-C3-N4-C5 81°; C3-N4-C5-C6 174°; N4-C5-C6-C7 -62°	0.00
2	H13-N1-C2-C3 -68°; N1-C2-C3-N4 -59°; C2-C3-N4-C5 -80°; C3-N4-C5-C6 -175°; N4-C5-C6-C7 62°	0.18
3	H13-N1-C2-C3 79°; N1-C2-C3-N4 -57°; C2-C3-N4-C5 -174°; C3-N4-C5-C6 -176°; N4-C5-C6-C7 63°	0.25
4	H13-N1-C2-C3 55°; N1-C2-C3-N4 -64°; C2-C3-N4-C5 172°; C3-N4-C5-C6 -79°; N4-C5-C6-C7 -61°	0.70
5	H13-N1-C2-C3 -171°; N1-C2-C3-N4 65°; C2-C3-N4-C5 -176°; C3-N4-C5-C6 -178°; N4-C5-C6-C7 -180°	0.75

**NCCNCCl**

conformer	shape	energy above the lowest (kcal/mol)
1	H7-N1-C2-C3 -57°; N1-C2-C3-N4 63°; C2-C3-N4-C5 80°; C3-N4-C5-Cl6 64°	0.00
2	H7-N1-C2-C3 -90°; N1-C2-C3-N4 54°; C2-C3-N4-C5 167°; C3-N4-C5-Cl6 62°	0.15
3	H7-N1-C2-C3 -68°; N1-C2-C3-N4 178°; C2-C3-N4-C5 173°; C3-N4-C5-Cl6 63°	0.70
4	H7-N1-C2-C3 -70°; N1-C2-C3-N4 57°; C2-C3-N4-C5 -111°; C3-N4-C5-Cl6 -67°	0.98
5	H7-N1-C2-C3 59°; N1-C2-C3-N4 -179°; C2-C3-N4-C5 -73°; C3-N4-C5-Cl6 -61°	1.31